Proton affinities, computed (isolated molecules, 298.15 K, from a machine-learned potential, ±2 kJ/mol)

NCC=CC[SiH3]

ion formed	atom	proton affinity (kJ/mol)
[NH3+]CC=CC[SiH3]	N	928.0

Nc1ccc(C=CC[SiH3])cc1

ion formed	atom	proton affinity (kJ/mol)
[NH3+]c1ccc(C=CC[SiH3])cc1	N	890.8